Conformers, calculated (gas phase, atoms numbered as in the SMILES, hydrogens last, ±0.4 kJ/mol)

C=C(C)c1ccc(Cc2ccccc2)[nH]1:

conformer: shape | energy above the lowest (kJ/mol)
- 1: C1-C2-C4-C5 -178°; C6-C7-C8-C9 -142°; C7-C8-C9-C10 -105° | 0.0
- 2: C1-C2-C4-C5 -175°; C6-C7-C8-C9 -134°; C7-C8-C9-C10 -113° | 0.0
- 3: C1-C2-C4-C5 178°; C6-C7-C8-C9 -146°; C7-C8-C9-C10 -108° | 0.1
- 4: C1-C2-C4-C5 6°; C6-C7-C8-C9 147°; C7-C8-C9-C10 -69° | 5.8
- 5: C1-C2-C4-C5 -7°; C6-C7-C8-C9 139°; C7-C8-C9-C10 -71° | 5.9

c1coc([C@H]2COO2)c1:

- 1: O3-C4-C5-C6 -35° | 0.0
- 2: O3-C4-C5-C6 140° | 3.3